**Tautomers (calculated, isolated molecules, 298.15 K, machine-learned potential, ±0.7 kcal/mol)**

tautomer A: tautomer B, ΔH (A to B) (kcal/mol), ΔG (A to B) (kcal/mol)
COC(=O)c1ccc2ccc(C(C)C)nc2c1: COC(=O)c1ccc2c(c1)NC(=C(C)C)C=C2, 14.2, 13.3